Bonds broken and formed (computed, isolated molecules, 298.15 K, bond dissociation enthalpies in kcal/mol, ±0.5 kcal/mol)

C=CCOC=C[N+](=O)[O-] + ClCl (chlorine) → Cl (hydrogen chloride) + C=CC(Cl)OC=C[N+](=O)[O-]; broken H-C in C=CCOC=C[N+](=O)[O-] 83.9, Cl-Cl in ClCl (chlorine) 57.8; formed H-Cl in Cl (hydrogen chloride) 103.0, C-Cl in C=CC(Cl)OC=C[N+](=O)[O-] 68.1; ΔH 141.7 - 171.1 = -29.4 kcal/mol